# Computed bond dissociation enthalpy by substituent (isolated molecules, 298.15 K, from a machine-learned potential, ±1.8 kJ/mol)

substituent: molecule; product; bond dissociation enthalpy (kJ/mol)
tert-butyl: CC(Cl)CC(C)(C)C; [CH3] + CC(C)(C)C[CH]Cl; 360.7
methylthio: CSCC(C)Cl; CSC[CH]Cl + [CH3]; 368.2
mercapto: CC(Cl)CS; [CH3] + SC[CH]Cl; 368.6
trifluoromethyl: CC(Cl)CC(F)(F)F; [CH3] + FC(F)(F)C[CH]Cl; 370.2
aminomethyl: CC(Cl)CCN; [CH3] + NCC[CH]Cl; 371.6
chloro: CC(Cl)CCl; [CH3] + Cl[CH]CCl; 371.7
carbamoyl: CC(Cl)CC(N)=O; [CH3] + NC(=O)C[CH]Cl; 372.5
acetoxy: CC(=O)OCC(C)Cl; CC(=O)OC[CH]Cl + [CH3]; 372.5
nitro: CC(Cl)C[N+](=O)[O-]; [CH3] + O=[N+]([O-])C[CH]Cl; 373.1
vinyl: C=CCC(C)Cl; C=CC[CH]Cl + [CH3]; 373.2
formyl: CC(Cl)CC=O; [CH3] + O=CC[CH]Cl; 373.6
benzyl: CC(Cl)CCc1ccccc1; [CH3] + Cl[CH]CCc1ccccc1; 373.8
methoxycarbonyl: COC(=O)CC(C)Cl; COC(=O)C[CH]Cl + [CH3]; 374.0
acetyl: CC(=O)CC(C)Cl; CC(=O)C[CH]Cl + [CH3]; 374.3
amino: CC(Cl)CN; [CH3] + NC[CH]Cl; 374.5
hydroxymethyl: CC(Cl)CCO; [CH3] + OCC[CH]Cl; 374.5
methoxy: COCC(C)Cl; COC[CH]Cl + [CH3]; 377.2
cyano: CC(Cl)CC#N; [CH3] + N#CC[CH]Cl; 378.4
hydroxy: CC(Cl)CO; [CH3] + OC[CH]Cl; 379.4
acetamido: CC(=O)NCC(C)Cl; CC(=O)NC[CH]Cl + [CH3]; 380.2